Conformers (computed, gas phase, atoms numbered as in the SMILES, hydrogens last, from a machine-learned potential, ±0.4 kJ/mol)

CN(C)[C@H]1C[C@@H]1NC(=O)N[C@H]1CCC[C@H]2NCC[C@@H](Br)[C@H]21:

| conformer | shape | energy above the lowest (kJ/mol) |
| --- | --- | --- |
| 1 | C1-N2-C4-C5 -154°; C5-C6-N7-C8 -153°; C6-N7-C8-O9 9°; N7-C8-N10-C11 -165°; C8-N10-C11-C12 88°; N10 on C11 equatorial; N16 on C15 equatorial; C19 on C21 axial; C14 on C15 axial; Br20 on C19 axial; C11 on C21 equatorial | 0.0 |
| 2 | C1-N2-C4-C5 -155°; C5-C6-N7-C8 -158°; C6-N7-C8-O9 12°; N7-C8-N10-C11 -175°; C8-N10-C11-C12 70°; hydrogen bond N10-H···N16 2.09 Å | 0.8 |
| 3 | C1-N2-C4-C5 -154°; C5-C6-N7-C8 79°; C6-N7-C8-O9 164°; N7-C8-N10-C11 174°; C8-N10-C11-C12 164° | 15.4 |
| 4 | C1-N2-C4-C5 -154°; C5-C6-N7-C8 -154°; C6-N7-C8-O9 6°; N7-C8-N10-C11 -20°; C8-N10-C11-C12 -38°; hydrogen bond N7-H···N16 1.93 Å | 16.4 |
| 5 | C1-N2-C4-C5 -154°; C5-C6-N7-C8 -34°; C6-N7-C8-O9 4°; N7-C8-N10-C11 -33°; C8-N10-C11-C12 -35°; N10 on C11 axial; N16 on C15 axial; C19 on C21 equatorial; C14 on C15 equatorial; Br20 on C19 equatorial; C11 on C21 axial; hydrogen bond N7-H···N16 1.90 Å | 21.8 |

COC(=O)c1snc(SCC[N+](=O)[O-])c1Br:

| conformer | shape | energy above the lowest (kJ/mol) |
| --- | --- | --- |
| 1 | C1-O2-C3-O4 0°; O2-C3-C5-S6 -2°; N7-C8-S9-C10 0°; C8-S9-C10-C11 76°; S9-C10-C11-N12 63° | 0.0 |
| 2 | C1-O2-C3-O4 0°; O2-C3-C5-S6 0°; N7-C8-S9-C10 2°; C8-S9-C10-C11 75°; S9-C10-C11-N12 61° | 0.1 |
| 3 | C1-O2-C3-O4 0°; O2-C3-C5-S6 1°; N7-C8-S9-C10 0°; C8-S9-C10-C11 76°; S9-C10-C11-N12 179° | 1.4 |
| 4 | C1-O2-C3-O4 0°; O2-C3-C5-S6 179°; N7-C8-S9-C10 -2°; C8-S9-C10-C11 -75°; S9-C10-C11-N12 -63° | 1.6 |
| 5 | C1-O2-C3-O4 0°; O2-C3-C5-S6 -179°; N7-C8-S9-C10 0°; C8-S9-C10-C11 76°; S9-C10-C11-N12 179° | 3.6 |

O=C[C@H]1C=C1S:

| conformer | shape | energy above the lowest (kJ/mol) |
| --- | --- | --- |
| 1 | O1-C2-C3-C4 153°; C4-C5-S6-H10 178° | 0.0 |
| 2 | O1-C2-C3-C4 151°; C4-C5-S6-H10 1° | 1.0 |

OCCc1nc(CSc2ccccc2)oc1CO[C@H]1CNSC1:

| conformer | shape | energy above the lowest (kJ/mol) |
| --- | --- | --- |
| 1 | H24-O1-C2-C3 -53°; O1-C2-C3-C4 68°; C2-C3-C4-N5 -44°; N5-C6-C7-S8 -117°; C6-C7-S8-C9 58°; hydrogen bond O1-H···N5 2.06 Å | 0.0 |
| 2 | H24-O1-C2-C3 -70°; O1-C2-C3-C4 75°; C2-C3-C4-N5 100°; N5-C6-C7-S8 167°; C6-C7-S8-C9 74°; hydrogen bond O1-H···O18 1.97 Å | 4.3 |
| 3 | H24-O1-C2-C3 77°; O1-C2-C3-C4 -63°; C2-C3-C4-N5 -63°; N5-C6-C7-S8 113°; C6-C7-S8-C9 -45° | 5.7 |
| 4 | H24-O1-C2-C3 68°; O1-C2-C3-C4 177°; C2-C3-C4-N5 -72°; N5-C6-C7-S8 128°; C6-C7-S8-C9 -47° | 5.9 |
| 5 | H24-O1-C2-C3 172°; O1-C2-C3-C4 -68°; C2-C3-C4-N5 -60°; N5-C6-C7-S8 105°; C6-C7-S8-C9 77° | 8.7 |

Cc1ccc([C@H](Cl)CCOC(F)(F)F)cc1:

| conformer | shape | energy above the lowest (kJ/mol) |
| --- | --- | --- |
| 1 | C4-C5-C6-Cl7 -129°; C5-C6-C8-C9 -57°; C6-C8-C9-O10 -60°; C8-C9-O10-C11 177°; C9-O10-C11-F12 180° | 0.0 |
| 2 | C4-C5-C6-Cl7 -130°; C5-C6-C8-C9 -56°; C6-C8-C9-O10 -59°; C8-C9-O10-C11 178°; C9-O10-C11-F12 -179° | 0.0 |
| 3 | C4-C5-C6-Cl7 -124°; C5-C6-C8-C9 -175°; C6-C8-C9-O10 54°; C8-C9-O10-C11 72°; C9-O10-C11-F12 -75° | 5.9 |
| 4 | C4-C5-C6-Cl7 -118°; C5-C6-C8-C9 -175°; C6-C8-C9-O10 177°; C8-C9-O10-C11 -180°; C9-O10-C11-F12 -60° | 6.2 |
| 5 | C4-C5-C6-Cl7 -117°; C5-C6-C8-C9 -60°; C6-C8-C9-O10 -176°; C8-C9-O10-C11 -179°; C9-O10-C11-F12 -179° | 6.6 |